Bond dissociation enthalpy by substituent, calculated (gas phase, 298.15 K, ±0.5 kcal/mol)

substituent: molecule, product, bond dissociation enthalpy (kcal/mol)
4-methoxyphenyl: COc1ccc(CC(=O)CF)cc1, COc1ccc([CH]C(=O)CF)cc1 + [H], 81.2
phenyl: O=C(CF)Cc1ccccc1, O=C([CH]c1ccccc1)CF + [H], 83.0
methoxy: COCC(=O)CF, CO[CH]C(=O)CF + [H], 83.4
phenoxy: O=C(CF)COc1ccccc1, O=C([CH]Oc1ccccc1)CF + [H], 85.0
acetoxy: CC(=O)OCC(=O)CF, CC(=O)O[CH]C(=O)CF + [H], 89.8
formyl: O=CCC(=O)CF, O=C[CH]C(=O)CF + [H], 90.4
methyl: CCC(=O)CF, C[CH]C(=O)CF + [H], 90.6
carbamoyl: NC(=O)CC(=O)CF, NC(=O)[CH]C(=O)CF + [H], 90.6
isopropyl: CC(C)CC(=O)CF, CC(C)[CH]C(=O)CF + [H], 91.3
aminomethyl: NCCC(=O)CF, NC[CH]C(=O)CF + [H], 92.0
acetyl: CC(=O)CC(=O)CF, CC(=O)[CH]C(=O)CF + [H], 92.3
trifluoromethyl: O=C(CF)CC(F)(F)F, O=C([CH]C(F)(F)F)CF + [H], 97.8

2-thienyl: N#CCC(=O)OC(=O)Cc1cccs1, N#CCC(=O)OC(=O)[CH]c1cccs1 + [H], 80.5
hydroxy: N#CCC(=O)OC(=O)CO, N#CCC(=O)OC(=O)[CH]O + [H], 82.9
4-chlorophenyl: N#CCC(=O)OC(=O)Cc1ccc(Cl)cc1, N#CCC(=O)OC(=O)[CH]c1ccc(Cl)cc1 + [H], 84.2
dimethylphosphino: CP(C)CC(=O)OC(=O)CC#N, CP(C)[CH]C(=O)OC(=O)CC#N + [H], 89.8
cyano: N#CCC(=O)OC(=O)CC#N, N#C[CH]C(=O)OC(=O)CC#N + [H], 91.8
dihydroxyboryl: N#CCC(=O)OC(=O)CB(O)O, N#CCC(=O)OC(=O)[CH]B(O)O + [H], 93.3
aminomethyl: N#CCC(=O)OC(=O)CCN, N#CCC(=O)OC(=O)[CH]CN + [H], 94.0
H: CC(=O)OC(=O)CC#N, [CH2]C(=O)OC(=O)CC#N + [H], 98.9

cyclopropyl: c1cc(C2CC2)oc1C1CC1, [c]1cc(C2CC2)oc1C1CC1 + [H], 119.0
dimethylamino: CN(C)c1ccc(C2CC2)o1, CN(C)c1c[c]c(C2CC2)o1 + [H], 119.4
methoxy: COc1ccc(C2CC2)o1, COc1c[c]c(C2CC2)o1 + [H], 119.4
aminomethyl: NCc1ccc(C2CC2)o1, NCc1c[c]c(C2CC2)o1 + [H], 119.5
chloro: Clc1ccc(C2CC2)o1, Clc1c[c]c(C2CC2)o1 + [H], 119.7
bromo: Brc1ccc(C2CC2)o1, Brc1c[c]c(C2CC2)o1 + [H], 119.7
methylthio: CSc1ccc(C2CC2)o1, CSc1c[c]c(C2CC2)o1 + [H], 119.7
acetoxy: CC(=O)Oc1ccc(C2CC2)o1, CC(=O)Oc1c[c]c(C2CC2)o1 + [H], 119.9
4-chlorophenyl: Clc1ccc(-c2ccc(C3CC3)o2)cc1, Clc1ccc(-c2c[c]c(C3CC3)o2)cc1 + [H], 120.2
methylsulfinyl: CS(=O)c1ccc(C2CC2)o1, CS(=O)c1c[c]c(C2CC2)o1 + [H], 120.3
cyano: N#Cc1ccc(C2CC2)o1, N#Cc1c[c]c(C2CC2)o1 + [H], 120.4
nitro: O=[N+]([O-])c1ccc(C2CC2)o1, O=[N+]([O-])c1c[c]c(C2CC2)o1 + [H], 120.6